Calculated positions (Å), a relaxed molecule. Atoms in the order of the SMILES, hydrogens last

COC(=O)/C=N/C(C)=O:

atom x y z
C1 -0.523 0.041 3.262
O2 -0.481 0.050 1.829
C3 0.421 -0.773 1.308
O4 1.167 -1.478 1.941
C5 0.446 -0.765 -0.188
N6 -0.324 -0.024 -0.871
C7 -0.239 -0.143 -2.285
C8 0.060 1.155 -2.972
O9 -0.461 -1.187 -2.846
H10 -1.292 0.755 3.532
H11 -0.771 -0.953 3.623
H12 0.441 0.339 3.667
H13 1.173 -1.450 -0.624
H14 0.969 1.593 -2.562
H15 0.166 0.988 -4.038
H16 -0.752 1.854 -2.778